Relaxed molecules, calculated positions (pm). Atoms in the order of the SMILES, hydrogens last

# C=C(CO/C=C/C(=O)OC)C(=O)OC

26
C=C(CO/C=C/C(=O)OC)C(=O)OC
C -128.2 212.7 256.6
C -23.3 175.7 183.0
C -26.8 68.7 78.3
O -158.6 16.8 70.1
C -178.2 -79.9 -20.3
C -87.5 -133.9 -103.0
C -132.5 -239.8 -194.3
O -244.9 -283.2 -203.6
O -29.8 -284.7 -269.0
C -65.0 -388.8 -360.6
C 106.7 244.8 205.4
O 126.4 333.0 284.8
O 202.1 195.5 124.2
C 330.5 257.0 139.8
H -224.4 165.5 243.9
H -116.3 291.1 329.8
H 3.1 109.0 -18.7
H 42.9 -11.6 103.3
H -280.7 -113.9 -21.7
H 16.1 -104.8 -106.6
H -140.9 -354.0 -430.1
H -103.2 -475.2 -306.8
H 26.6 -413.6 -412.9
H 395.5 206.9 69.1
H 366.3 243.7 241.5
H 324.1 363.2 117.9

# CC#Cc1cc(-c2ccc(F)cc2)no1

23
CC#Cc1cc(-c2ccc(F)cc2)no1
C -545.8 -142.9 167.2
C -405.6 -124.4 132.6
C -289.2 -109.7 103.9
C -153.2 -92.4 69.7
C -84.9 10.5 13.3
C 48.9 -37.1 6.0
C 167.8 31.2 -46.3
C 158.1 160.5 -97.9
C 270.2 226.0 -147.5
C 391.6 160.1 -144.4
F 500.4 222.5 -191.9
C 404.9 31.8 -94.0
C 292.2 -32.4 -45.0
N 58.3 -159.0 54.4
O -69.0 -195.0 95.0
H -603.3 -53.9 142.4
H -587.8 -227.2 112.4
H -556.7 -162.4 273.7
H -125.2 105.1 -17.5
H 62.6 211.1 -99.7
H 264.3 326.0 -187.6
H 501.8 -15.9 -93.7
H 299.7 -132.5 -5.0